**Geometry, computed (isolated molecules, Å, at the energy minimum)**

Cc1ncnc(CO)c1SC[C@]1(Br)NCC[C@]1(C)S(C)(=O)=O, C13H20BrN3O3S2:

Rotational constants (GHz): 0.306, 0.141, 0.112

42
Cc1ncnc(CO)c1SC[C@]1(Br)NCC[C@]1(C)S(C)(=O)=O C13H20BrN3O3S2
O -2.172 -1.559 -0.506
H -0.024 2.256 0.954
C -2.975 -0.045 1.444
H -2.478 3.026 1.336
C -0.706 1.258 -0.678
H 3.967 -4.110 1.861
Br 0.158 2.577 -2.067
C -2.152 1.027 -1.164
C 3.542 -3.183 1.502
H -2.865 3.007 -1.584
H -1.552 3.884 0.095
N 2.478 -2.727 2.145
H 4.654 0.145 -0.913
S -2.961 -0.378 -0.293
C -2.839 2.334 -0.730
C 2.493 -0.907 0.607
H 0.867 -1.328 3.508
S 1.888 0.633 -0.025
H -3.495 0.889 1.635
H -3.866 2.157 -0.417
H -1.997 1.496 -3.248
O 5.409 -1.634 -1.606
H -0.128 -0.668 0.022
O -4.331 -0.358 -0.720
N 4.148 -2.614 0.460
H 3.593 -0.746 -1.988
C -1.952 2.913 0.389
H -1.964 -0.022 1.834
H -1.761 -0.223 -2.892
N -0.881 1.925 0.533
H -3.384 0.472 -2.836
H 0.367 -0.331 -1.638
H -3.543 -0.877 1.855
C 4.321 -0.862 -1.179
C 1.945 -1.576 1.707
C -2.333 0.666 -2.634
C 0.745 -1.092 2.454
H 5.451 -2.392 -1.007
H -0.141 -1.624 2.100
H 0.591 -0.024 2.320
C 3.623 -1.478 0.008
C 0.261 0.096 -0.644

CN(C)c1sc(P(C)C)cc1NCc1cc(Br)c(/C=N/O)[nH]1, C14H20BrN4OPS:

Rotational constants (GHz): 0.295, 0.124, 0.107

42
CN(C)c1sc(P(C)C)cc1NCc1cc(Br)c(/C=N/O)[nH]1 C14H20BrN4OPS
H 0.561 2.035 2.411
H -0.568 -1.664 -3.961
C -0.135 2.817 -0.115
H -2.188 -1.738 -2.118
C -2.497 -3.998 0.879
H -2.876 -3.374 -2.090
H 2.767 -1.821 2.285
C -1.544 -1.349 0.797
C -0.862 2.868 1.191
H 3.562 -0.416 3.019
H -0.915 0.990 -0.859
C 2.681 0.339 0.641
S 0.109 -1.834 0.914
H -1.932 2.730 1.035
H 1.219 4.548 -0.184
H 2.159 1.067 0.022
C 0.579 -0.291 1.579
C -0.502 0.541 1.705
N -0.323 1.794 -1.002
Br 2.556 3.753 -3.010
P -2.875 -2.371 0.115
H -2.684 0.403 1.314
H -0.725 3.852 1.633
N 1.907 0.082 1.855
C 2.596 -0.839 2.748
N -0.179 -0.087 -3.053
H -1.459 -4.296 0.730
H -1.203 -3.101 -1.545
C 0.845 3.643 -0.630
H 2.839 -0.575 0.053
H -3.148 -4.749 0.433
N -0.410 1.865 2.169
C 0.574 0.946 -3.130
C -2.210 -2.682 -1.573
C -1.714 -0.073 1.271
C 1.251 3.075 -1.859
H 3.651 0.748 0.920
O 0.015 -0.925 -4.154
H 1.257 1.098 -3.960
H 2.005 -0.978 3.651
H -2.705 -3.955 1.946
C 0.521 1.921 -2.071